Calculated heats of reaction (isolated molecules, 298.15 K, machine-learned potential, ±3 kJ/mol)

| reaction | reaction enthalpy (kJ/mol) |
| --- | --- |
| CC(C)c1cnc(O)cn1 + ClCl ⇌ CC(C)c1cnc(O)c(Cl)n1 + Cl | -121.8 |
| CC(C)c1cnc(O)cn1 + O[N+](=O)[O-] ⇌ CC(C)c1cnc(O)c([N+](=O)[O-])n1 + O | -114.1 |
| CC(C)c1cnc(O)cn1 + ClCl ⇌ CC(CCl)c1cnc(O)cn1 + Cl | -121.5 |
| CC(C)c1cnc(O)cn1 + ClCl ⇌ CC(C)c1ncc(O)nc1Cl + Cl | -122.7 |
| CC(C)c1cnc(O)cn1 + ClCl ⇌ CC(C)(Cl)c1cnc(O)cn1 + Cl | -126.7 |
| CC(C)c1cnc(O)cn1 + O[N+](=O)[O-] ⇌ CC(C)c1ncc(O)nc1[N+](=O)[O-] + O | -104.5 |
| CC(C)c1cnc(S)cn1 + ClCl ⇌ CC(C)c1cnc(S)c(Cl)n1 + Cl | -128.2 |
| CC(C)c1cnc(S)cn1 + ClCl ⇌ CC(CCl)c1cnc(S)cn1 + Cl | -121.1 |
| CC(C)c1cnc(S)cn1 + ClCl ⇌ CC(C)c1ncc(S)nc1Cl + Cl | -123.3 |
| CC(C)c1cnc(S)cn1 + O[N+](=O)[O-] ⇌ CC(C)c1cnc(S)c([N+](=O)[O-])n1 + O | -102.6 |
| CC(C)c1cnc(S)cn1 + ClCl ⇌ CC(C)(Cl)c1cnc(S)cn1 + Cl | -128.5 |
| CC(C)c1cnc(S)cn1 + O[N+](=O)[O-] ⇌ CC(C)c1ncc(S)nc1[N+](=O)[O-] + O | -104.5 |
| CCc1cnc(-c2ccccc2)cn1 + ClCl ⇌ CCc1cnc(-c2ccccc2)c(Cl)n1 + Cl | -116.7 |
| CCc1cnc(-c2ccccc2)cn1 + O[N+](=O)[O-] ⇌ CCc1ncc(-c2ccccc2)nc1[N+](=O)[O-] + O | -110.6 |
| CCc1cnc(-c2ccccc2)cn1 + ClCl ⇌ CCc1cnc(-c2cccc(Cl)c2)cn1 + Cl | -122.8 |
| CCc1cnc(-c2ccccc2)cn1 + O[N+](=O)[O-] ⇌ CCc1cnc(-c2cccc([N+](=O)[O-])c2)cn1 + O | -127.2 |
| CCc1cnc(-c2ccccc2)cn1 + ClCl ⇌ ClCCc1cnc(-c2ccccc2)cn1 + Cl | -120.3 |
| CCc1cnc(-c2ccccc2)cn1 + ClCl ⇌ CC(Cl)c1cnc(-c2ccccc2)cn1 + Cl | -121.3 |
| CCc1cnc(Br)cn1 + O[N+](=O)[O-] ⇌ CCc1cnc(Br)c([N+](=O)[O-])n1 + O | -92.6 |
| CCc1cnc(Br)cn1 + ClCl ⇌ CC(Cl)c1cnc(Br)cn1 + Cl | -119.6 |
| CCc1cnc(Br)cn1 + ClCl ⇌ CCc1cnc(Br)c(Cl)n1 + Cl | -118.3 |
| CCc1cnc(Br)cn1 + ClCl ⇌ CCc1ncc(Br)nc1Cl + Cl | -123.6 |
| CCc1cnc(Br)cn1 + ClCl ⇌ ClCCc1cnc(Br)cn1 + Cl | -119.5 |
| CCc1cnc(Br)cn1 + Cl ⇌ CCc1cnc(Cl)cn1 + Br | 2.8 |
| CCc1cnc(Br)cn1 + O[N+](=O)[O-] ⇌ CCc1ncc(Br)nc1[N+](=O)[O-] + O | -101.6 |
| CCc1cnc(C(=O)O)cn1 + ClCl ⇌ CCc1cnc(C(=O)O)c(Cl)n1 + Cl | -105.1 |
| CCc1cnc(C(=O)O)cn1 + O[N+](=O)[O-] ⇌ CCc1ncc(C(=O)O)nc1[N+](=O)[O-] + O | -98.3 |
| CCc1cnc(C(=O)O)cn1 + CO ⇌ CCc1cnc(C(=O)OC)cn1 + O | -11.3 |
| CCc1cnc(C(=O)O)cn1 ⇌ CCc1cnccn1 + O=C=O | -18.5 |
| CCc1cnc(C(=O)O)cn1 + ClCl ⇌ CC(Cl)c1cnc(C(=O)O)cn1 + Cl | -118.8 |
| CCc1cnc(C(=O)O)cn1 + ClCl ⇌ O=C(O)c1cnc(CCCl)cn1 + Cl | -119.1 |
| CCc1cnc(C(=O)O)cn1 + O[N+](=O)[O-] ⇌ CCc1cnc(C(=O)O)c([N+](=O)[O-])n1 + O | -84.6 |
| CCc1cnc(C(=O)O)cn1 + CN ⇌ CCc1cnc(C(=O)NC)cn1 + O | -42.3 |
| CCc1cnc(C(C)(C)C)cn1 + O[N+](=O)[O-] ⇌ CCc1ncc(C(C)(C)C)nc1[N+](=O)[O-] + O | -112.5 |
| CCc1cnc(C(C)(C)C)cn1 + ClCl ⇌ CCc1ncc(C(C)(C)C)nc1Cl + Cl | -129.7 |
| CCc1cnc(C(C)(C)C)cn1 + ClCl ⇌ CC(Cl)c1cnc(C(C)(C)C)cn1 + Cl | -121.9 |
| CCc1cnc(C(C)(C)C)cn1 + ClCl ⇌ CC(C)(C)c1cnc(CCCl)cn1 + Cl | -121.1 |
| CCc1cnc(C(C)(C)C)cn1 + O[N+](=O)[O-] ⇌ CCc1cnc(C(C)(C)C)c([N+](=O)[O-])n1 + O | -98.1 |
| CCc1cnc(C(C)(C)C)cn1 + ClCl ⇌ CCc1cnc(C(C)(C)C)c(Cl)n1 + Cl | -113.5 |